**Geometry and vibrations (computed, gas phase, Å, at the energy minimum)**

NC(=O)c1cccc(/C=C/CS)c1, C10H11NOS

Frequencies (harmonic, cm-1): 20, 50, 64, 93, 124, 153, 196, 241, 278, 289, 342, 366, 378, 411, 440, 501, 536, 574, 618, 626, 692, 712, 746, 758, 804, 820, 849, 917, 930, 945, 989, 998, 1010, 1017, 1094, 1098, 1118, 1142, 1193, 1194, 1239, 1270, 1314, 1326, 1345, 1356, 1380, 1464, 1480, 1524, 1624, 1633, 1651, 1702, 1758, 2705, 3060, 3118, 3141, 3166, 3182, 3192, 3193, 3205, 3600, 3732
Zero-point energy: 5.126 eV
Entropy at 298.15 K (vibrations below 60 cm^-1 counted as 60): 478.0 J/(mol K)
Rotational constants (GHz): 1.913, 0.244, 0.222

24
NC(=O)c1cccc(/C=C/CS)c1
N 4.52 0.27 0.39
C 3.39 -0.49 0.53
O 3.41 -1.58 1.07
C 2.13 0.08 -0.05
C 2.13 1.09 -1.01
C 0.91 1.56 -1.50
C -0.29 1.04 -1.03
C -0.29 0.03 -0.06
C -1.53 -0.54 0.48
C -2.77 -0.05 0.32
C -3.98 -0.70 0.90
S -5.14 -1.26 -0.39
C 0.93 -0.45 0.41
H 5.32 -0.05 0.89
H 4.44 1.26 0.22
H 3.05 1.48 -1.41
H 0.90 2.33 -2.26
H -1.22 1.41 -1.43
H -1.41 -1.43 1.09
H -2.94 0.84 -0.27
H -3.71 -1.54 1.54
H -4.56 0.00 1.49
H -4.28 -2.04 -1.04
H 0.96 -1.24 1.14

NC(=O)c1cccc(/C=C\CS)c1, C10H11NOS

Frequencies (harmonic, cm-1): 39, 56, 60, 116, 129, 171, 207, 228, 259, 274, 328, 385, 414, 429, 467, 494, 531, 585, 620, 663, 690, 714, 736, 764, 789, 836, 869, 908, 931, 952, 975, 994, 1009, 1018, 1044, 1083, 1108, 1153, 1176, 1186, 1230, 1269, 1272, 1320, 1355, 1389, 1436, 1461, 1492, 1524, 1628, 1632, 1659, 1687, 1752, 2697, 3074, 3133, 3154, 3178, 3178, 3197, 3199, 3217, 3600, 3736
Zero-point energy: 5.137 eV
Entropy at 298.15 K (vibrations below 60 cm^-1 counted as 60): 473.1 J/(mol K)
Rotational constants (GHz): 0.911, 0.526, 0.345

24
NC(=O)c1cccc(/C=C\CS)c1
N -1.86 -1.78 -1.61
C -1.16 -0.92 -2.40
O -1.23 -0.95 -3.61
C -0.29 0.08 -1.69
C 0.60 0.83 -2.46
C 1.42 1.77 -1.85
C 1.36 1.96 -0.47
C 0.49 1.20 0.31
C 0.44 1.40 1.77
C 0.35 0.43 2.69
C 0.38 -1.04 2.42
S -1.31 -1.73 2.51
C -0.34 0.28 -0.31
H -1.71 -1.86 -0.62
H -2.40 -2.48 -2.08
H 0.62 0.66 -3.53
H 2.10 2.36 -2.44
H 2.00 2.70 -0.00
H 0.49 2.42 2.12
H 0.28 0.72 3.74
H 0.80 -1.25 1.44
H 0.97 -1.54 3.18
H -0.96 -3.02 2.59
H -1.07 -0.25 0.29

NC(=O)c1cccc(/C=C/C[N+](=O)[O-])c1, C10H10N2O3

Frequencies (harmonic, cm-1): 12, 20, 47, 64, 84, 106, 150, 195, 243, 283, 342, 356, 382, 409, 424, 482, 487, 538, 575, 602, 623, 659, 693, 736, 755, 764, 819, 845, 904, 932, 938, 946, 991, 995, 1002, 1016, 1097, 1119, 1128, 1145, 1194, 1216, 1240, 1307, 1318, 1340, 1348, 1367, 1381, 1408, 1467, 1482, 1526, 1616, 1625, 1635, 1653, 1709, 1760, 3084, 3149, 3171, 3185, 3191, 3193, 3198, 3208, 3597, 3729
Zero-point energy: 5.220 eV
Entropy at 298.15 K (vibrations below 60 cm^-1 counted as 60): 500.1 J/(mol K)
Rotational constants (GHz): 1.502, 0.215, 0.196

25
NC(=O)c1cccc(/C=C/C[N+](=O)[O-])c1
N -4.29 1.21 1.61
C -3.12 0.55 1.86
O -2.82 0.16 2.97
C -2.25 0.29 0.67
C -2.72 0.32 -0.64
C -1.85 0.06 -1.69
C -0.51 -0.22 -1.45
C -0.03 -0.26 -0.13
C 1.37 -0.55 0.19
C 2.37 -0.71 -0.68
C 3.76 -1.01 -0.24
N 4.70 0.08 -0.67
O 4.73 0.34 -1.86
O 5.35 0.64 0.20
C -0.91 -0.01 0.91
H -4.81 1.49 2.43
H -4.38 1.78 0.79
H -3.77 0.51 -0.85
H -2.22 0.06 -2.71
H 0.15 -0.43 -2.28
H 1.60 -0.62 1.25
H 2.22 -0.63 -1.75
H 3.85 -1.08 0.84
H 4.16 -1.91 -0.71
H -0.58 -0.04 1.94

NC(=O)c1cccc(/C=C/Cc2ccccc2)c1, C16H15NO

Frequencies (harmonic, cm-1): 14, 29, 42, 50, 83, 90, 145, 166, 194, 226, 279, 336, 358, 368, 400, 410, 411, 423, 484, 504, 524, 568, 589, 622, 629, 662, 697, 712, 746, 750, 770, 797, 825, 828, 860, 928, 929, 942, 955, 957, 988, 994, 1000, 1004, 1005, 1017, 1022, 1051, 1096, 1099, 1120, 1134, 1172, 1189, 1198, 1203, 1230, 1239, 1280, 1322, 1334, 1344, 1347, 1362, 1372, 1386, 1476, 1482, 1488, 1516, 1535, 1622, 1630, 1633, 1654, 1655, 1705, 1756, 3023, 3057, 3148, 3154, 3170, 3171, 3176, 3186, 3187, 3195, 3204, 3205, 3207, 3601, 3734
Zero-point energy: 7.339 eV
Entropy at 298.15 K (vibrations below 60 cm^-1 counted as 60): 534.2 J/(mol K)
Rotational constants (GHz): 1.076, 0.162, 0.149

33
NC(=O)c1cccc(/C=C/Cc2ccccc2)c1
N -0.24 5.44 2.38
C 0.48 4.35 1.96
O 1.62 4.15 2.32
C -0.23 3.42 1.02
C -1.36 3.80 0.29
C -1.97 2.88 -0.56
C -1.45 1.59 -0.67
C -0.31 1.21 0.03
C 0.22 -0.15 -0.15
C 1.46 -0.55 0.17
C 2.00 -1.94 -0.03
C 1.01 -2.92 -0.57
C 0.20 -3.66 0.30
C -0.74 -4.56 -0.20
C -0.90 -4.72 -1.57
C -0.10 -3.98 -2.44
C 0.85 -3.09 -1.94
C 0.29 2.14 0.88
H -1.24 5.43 2.33
H 0.19 5.98 3.11
H -1.75 4.80 0.35
H -2.84 3.16 -1.13
H -1.93 0.88 -1.33
H -0.46 -0.87 -0.60
H 2.16 0.17 0.59
H 2.39 -2.29 0.93
H 2.86 -1.88 -0.70
H 0.32 -3.54 1.37
H -1.35 -5.13 0.48
H -1.63 -5.41 -1.96
H -0.21 -4.10 -3.51
H 1.46 -2.52 -2.62
H 1.16 1.89 1.47

NC/C=C\c1cccc(C2CC2)c1, C12H15N

Frequencies (harmonic, cm-1): 34, 46, 85, 104, 152, 162, 205, 246, 255, 342, 346, 376, 428, 481, 525, 554, 600, 691, 710, 723, 746, 794, 817, 830, 857, 865, 897, 918, 928, 942, 968, 991, 1002, 1014, 1051, 1063, 1066, 1075, 1104, 1117, 1134, 1176, 1184, 1191, 1207, 1220, 1248, 1257, 1326, 1332, 1348, 1389, 1397, 1451, 1476, 1477, 1508, 1520, 1524, 1628, 1652, 1659, 1695, 3012, 3050, 3144, 3145, 3148, 3167, 3169, 3172, 3180, 3180, 3199, 3231, 3244, 3501, 3588
Zero-point energy: 6.586 eV
Entropy at 298.15 K (vibrations below 60 cm^-1 counted as 60): 462.0 J/(mol K)
Rotational constants (GHz): 1.253, 0.446, 0.356

28
NC/C=C\c1cccc(C2CC2)c1
N -3.75 2.31 -0.08
C -2.55 1.68 0.48
C -2.94 0.41 1.16
C -2.28 -0.76 1.16
C -0.98 -1.06 0.53
C -0.78 -2.31 -0.06
C 0.42 -2.61 -0.68
C 1.45 -1.68 -0.70
C 1.29 -0.43 -0.10
C 2.38 0.58 -0.08
C 3.82 0.16 0.02
C 3.30 0.74 -1.26
C 0.07 -0.14 0.52
H -3.51 3.20 -0.49
H -4.11 1.73 -0.83
H -1.76 1.49 -0.26
H -2.13 2.38 1.21
H -3.89 0.45 1.67
H -2.75 -1.60 1.65
H -1.58 -3.04 -0.04
H 0.57 -3.58 -1.14
H 2.39 -1.93 -1.19
H 2.12 1.50 0.44
H 4.48 0.77 0.62
H 4.02 -0.90 0.05
H 3.14 0.07 -2.09
H 3.60 1.74 -1.53
H -0.04 0.81 1.02

NC/C=C\c1cccc(CO)c1, C10H13NO

Frequencies (harmonic, cm-1): 23, 48, 91, 126, 148, 174, 225, 261, 284, 306, 348, 409, 434, 472, 493, 571, 632, 675, 718, 743, 781, 822, 860, 912, 931, 948, 967, 992, 996, 1000, 1015, 1064, 1075, 1082, 1112, 1176, 1187, 1197, 1206, 1262, 1273, 1301, 1323, 1354, 1369, 1411, 1422, 1455, 1476, 1515, 1526, 1531, 1629, 1653, 1655, 1695, 3002, 3028, 3077, 3096, 3140, 3161, 3167, 3174, 3186, 3201, 3491, 3578, 3833
Zero-point energy: 5.796 eV
Entropy at 298.15 K (vibrations below 60 cm^-1 counted as 60): 450.9 J/(mol K)
Rotational constants (GHz): 1.306, 0.626, 0.446

25
NC/C=C\c1cccc(CO)c1
N 2.08 -0.62 -2.21
C 2.40 0.49 -1.29
C 2.75 -0.02 0.07
C 1.91 -0.18 1.10
C 0.46 0.06 1.13
C -0.14 0.50 2.31
C -1.50 0.74 2.38
C -2.30 0.53 1.26
C -1.73 0.06 0.07
C -2.60 -0.21 -1.12
O -3.64 -1.15 -0.84
C -0.36 -0.17 0.02
H 2.05 -0.28 -3.16
H 2.82 -1.31 -2.17
H 3.23 1.10 -1.65
H 1.52 1.13 -1.24
H 3.79 -0.25 0.24
H 2.34 -0.50 2.05
H 0.48 0.67 3.19
H -1.95 1.09 3.30
H -3.37 0.69 1.31
H -1.98 -0.56 -1.95
H -3.11 0.69 -1.44
H -3.23 -1.93 -0.46
H 0.08 -0.58 -0.89